Bond lengths and angles (calculated, gas phase, atoms numbered as in the SMILES, hydrogens last)

C[C@H]([C@H]1CCCS1)[C@@]1(C)CC[C@@H](O)N[C@H]2SCN[C@]21C#N

bond	length (Å)
C1-C2	1.530
C2-C3	1.544
C3-C4	1.527
C4-C5	1.522
C5-C6	1.526
C6-S7	1.823
C2-C8	1.577
C8-C9	1.535
C8-C10	1.548
C10-C11	1.527
C11-C12	1.524
C12-O13	1.410
C12-N14	1.442
N14-C15	1.434
C15-S16	1.820
S16-C17	1.842
C17-N18	1.444
N18-C19	1.461
C19-C20	1.481
C20#N21	1.157
S7-C3	1.840
C19-C8	1.569
C19-C15	1.596
C1-H22	1.090
C1-H23	1.086
C1-H24	1.087
C2-H25	1.096
C3-H26	1.087
C4-H27	1.087
C4-H28	1.090
C5-H29	1.091
C5-H30	1.090
C6-H31	1.087
C6-H32	1.089
C9-H33	1.089
C9-H34	1.087
C9-H35	1.090
C10-H36	1.092
C10-H37	1.091
C11-H38	1.090
C11-H39	1.091
C12-H40	1.095
O13-H41	0.961
N14-H42	1.011
C15-H43	1.091
C17-H44	1.086
C17-H45	1.088
N18-H46	1.014

angle	value (degrees)
C1-C2-C3	110.6
C1-C2-C8	116.8
C3-C2-C8	116.1
C2-C3-C4	119.1
C2-C3-S7	108.6
C4-C3-S7	104.2
C3-C4-C5	105.6
C4-C5-C6	106.3
C5-C6-S7	105.6
C6-S7-C3	94.6
C2-C8-C9	107.0
C2-C8-C10	106.1
C2-C8-C19	113.7
C9-C8-C10	108.8

C[C@H]([C@@H]1CCCS1)[C@]1(C)CC[C@H](O)N[C@H]2SCN[C@]21C#N

bond	length (Å)
C1-C2	1.530
C2-C3	1.546
C3-C4	1.530
C4-C5	1.521
C5-C6	1.521
C6-S7	1.821
C2-C8	1.569
C8-C9	1.532
C8-C10	1.552
C10-C11	1.530
C11-C12	1.517
C12-O13	1.427
C12-N14	1.448
N14-C15	1.455
C15-S16	1.810
S16-C17	1.854
C17-N18	1.438
N18-C19	1.461
C19-C20	1.483
C20#N21	1.157
S7-C3	1.844
C19-C8	1.576
C19-C15	1.569
C1-H22	1.086
C1-H23	1.089
C1-H24	1.087
C2-H25	1.096
C3-H26	1.085
C4-H27	1.092
C4-H28	1.091
C5-H29	1.090
C5-H30	1.091
C6-H31	1.087
C6-H32	1.090
C9-H33	1.089
C9-H34	1.089
C9-H35	1.087
C10-H36	1.093
C10-H37	1.087
C11-H38	1.090
C11-H39	1.089
C12-H40	1.092
O13-H41	0.960
N14-H42	1.010
C15-H43	1.090
C17-H44	1.085
C17-H45	1.087
N18-H46	1.013

angle	value (degrees)
C1-C2-C3	110.5
C1-C2-C8	113.0
C3-C2-C8	115.5
C2-C3-C4	112.0
C2-C3-S7	115.8
C4-C3-S7	105.6
C3-C4-C5	107.6
C4-C5-C6	105.6
C5-C6-S7	105.3
C6-S7-C3	94.3
C2-C8-C9	109.5
C2-C8-C10	107.2
C2-C8-C19	110.7
C9-C8-C10	111.4

C[C@H]([C@@H]1CCCS1)[C@]1(C)CC[C@H](O)N[C@@H]2SCN[C@]21C#N

bond	length (Å)
C1-C2	1.530
C2-C3	1.541
C3-C4	1.527
C4-C5	1.520
C5-C6	1.523
C6-S7	1.823
C2-C8	1.561
C8-C9	1.532
C8-C10	1.545
C10-C11	1.530
C11-C12	1.522
C12-O13	1.405
C12-N14	1.454
N14-C15	1.451
C15-S16	1.816
S16-C17	1.840
C17-N18	1.440
N18-C19	1.465
C19-C20	1.483
C20#N21	1.156
S7-C3	1.843
C19-C8	1.581
C19-C15	1.573
C1-H22	1.088
C1-H23	1.088
C1-H24	1.088
C2-H25	1.094
C3-H26	1.086
C4-H27	1.093
C4-H28	1.091
C5-H29	1.091
C5-H30	1.090
C6-H31	1.089
C6-H32	1.087
C9-H33	1.089
C9-H34	1.089
C9-H35	1.093
C10-H36	1.087
C10-H37	1.093
C11-H38	1.090
C11-H39	1.092
C12-H40	1.098
O13-H41	0.963
N14-H42	1.011
C15-H43	1.094
C17-H44	1.087
C17-H45	1.085
N18-H46	1.012

angle	value (degrees)
C1-C2-C3	111.7
C1-C2-C8	113.4
C3-C2-C8	114.1
C2-C3-C4	112.7
C2-C3-S7	114.9
C4-C3-S7	105.3
C3-C4-C5	106.9
C4-C5-C6	105.9
C5-C6-S7	105.7
C6-S7-C3	94.3
C2-C8-C9	111.5
C2-C8-C10	109.3
C2-C8-C19	111.1
C9-C8-C10	106.1

C[C@H]([C@H]1CCCS1)N(Cc1cscc1S(N)(=O)=O)c1ccoc1

bond	length (Å)
C1-C2	1.527
C2-C3	1.520
C3-C4	1.524
C4-C5	1.522
C5-C6	1.524
C6-S7	1.826
C2-N8	1.473
N8-C9	1.457
C9-C10	1.503
C10:C11	1.365
C11:S12	1.711
S12:C13	1.701
C13:C14	1.368
C14-S15	1.743
S15-N16	1.649
S15=O17	1.430
S15=O18	1.428
N8-C19	1.418
C19:C20	1.441
C20:C21	1.354
C21:O22	1.358
O22:C23	1.360
S7-C3	1.831
C14:C10	1.429
C23:C19	1.360
C1-H24	1.089
C1-H25	1.090
C1-H26	1.090
C2-H27	1.093
C3-H28	1.092
C4-H29	1.094
C4-H30	1.090
C5-H31	1.090
C5-H32	1.091
C6-H33	1.089
C6-H34	1.087
C9-H35	1.091
C9-H36	1.095
C11-H37	1.078
C13-H38	1.076
N16-H39	1.011
N16-H40	1.011
C20-H41	1.077
C21-H42	1.074
C23-H43	1.075

angle	value (degrees)
C1-C2-C3	111.4
C1-C2-N8	113.6
C3-C2-N8	110.0
C2-C3-C4	114.7
C2-C3-S7	110.1
C4-C3-S7	105.5
C3-C4-C5	106.2
C4-C5-C6	106.3
C5-C6-S7	106.2
C6-S7-C3	94.2
C2-N8-C9	112.6
C2-N8-C19	115.3
C9-N8-C19	112.4
N8-C9-C10	110.5